Distorted molecules, calculated positions (bohr) and forces (hartree/bohr, ±0.00018). Atoms in the order of the SMILES, hydrogens last

CN(/C=C/[N+](=O)[O-])COc1ccccc1

Energy above the relaxed shape: 0.0517 hartree

atom	x (bohr)	y (bohr)	z (bohr)	Fx (hartree/bohr)	Fy (hartree/bohr)	Fz (hartree/bohr)
C1	0.671	4.692	-0.370	0.0001	-0.0003	-0.0001
N2	-0.123	2.795	1.435	0.0004	0.0002	-0.0003
C3	-2.596	2.281	1.741	-0.0003	0.0004	-0.0005
C4	-4.509	3.398	0.479	0.0001	-0.0006	0.0007
N5	-7.039	2.616	1.025	-0.0007	0.0001	0.0000
O6	-7.414	0.964	2.615	0.0002	0.0001	-0.0002
O7	-8.722	3.678	-0.168	0.0003	-0.0001	0.0001
C8	1.777	1.517	2.893	-0.0002	-0.0005	0.0000
O9	3.594	0.312	1.371	0.0023	0.0003	-0.0013
C10	2.883	-1.769	-0.012	0.0069	0.0168	0.0098
C11	0.597	-3.035	0.251	0.0405	0.0746	0.0381
C12	0.487	-4.969	-1.270	-0.2022	-0.1057	0.0282
C13	1.906	-6.023	-2.951	0.0816	-0.0121	-0.0565
C14	4.189	-4.734	-3.198	0.0165	-0.0027	-0.0120
C15	4.678	-2.613	-1.744	0.0018	0.0000	-0.0007
H16	2.718	4.829	-0.329	0.0000	0.0000	0.0000
H17	0.089	4.164	-2.276	0.0000	0.0000	0.0002
H18	-0.155	6.523	0.096	-0.0001	0.0001	0.0001
H19	-3.079	0.863	3.130	-0.0002	-0.0002	0.0002
H20	-4.391	4.842	-0.941	0.0001	0.0002	-0.0002
H21	0.839	0.196	4.168	0.0001	0.0003	0.0001
H22	2.879	2.864	3.990	-0.0001	0.0000	0.0002
H23	-0.826	-2.417	1.570	-0.0027	-0.0067	-0.0041
H24	-1.653	-6.137	-1.018	0.0595	0.0324	-0.0069
H25	1.522	-7.672	-4.092	-0.0057	0.0023	0.0052
H26	5.593	-5.383	-4.532	0.0024	0.0014	-0.0003
H27	6.440	-1.592	-1.908	-0.0007	-0.0003	0.0002

C[Si](C)(C)[C@H](CO)CCN

Energy above the relaxed shape: 0.0456 hartree

atom	x (bohr)	y (bohr)	z (bohr)	Fx (hartree/bohr)	Fy (hartree/bohr)	Fz (hartree/bohr)
C1	-4.895	-1.809	1.492	-0.0034	-0.0229	-0.0463
Si2	-2.690	-0.042	-0.740	-0.0407	-0.0121	-0.0296
C3	-4.474	2.799	-2.068	0.0022	0.0110	0.0106
C4	-2.007	-2.252	-3.484	0.0002	0.0122	-0.0181
C5	0.166	0.926	0.921	0.0346	0.0065	-0.0104
C6	1.882	2.908	-0.576	-0.0536	-0.0121	-0.0021
O7	2.824	1.716	-2.789	0.0757	-0.0256	0.0587
C8	1.562	-1.343	2.001	0.0345	-0.0237	-0.0458
C9	4.165	-0.703	3.150	-0.0172	-0.0459	-0.0026
N10	6.104	-0.577	1.283	0.0155	0.0190	-0.0232
H11	-4.006	-3.616	1.985	-0.0016	0.0060	0.0083
H12	-6.710	-2.378	0.515	0.0201	0.0088	0.0050
H13	-5.445	-0.705	3.030	-0.0047	0.0136	0.0322
H14	-6.305	2.298	-2.915	0.0059	-0.0034	0.0035
H15	-3.359	3.718	-3.595	-0.0062	-0.0017	0.0123
H16	-4.920	4.200	-0.506	0.0081	-0.0124	-0.0196
H17	-3.722	-2.704	-4.688	0.0173	0.0004	0.0203
H18	-1.015	-3.971	-2.840	-0.0075	0.0047	-0.0066
H19	-0.717	-1.206	-4.803	-0.0068	-0.0104	0.0124
H20	-0.492	1.870	2.518	-0.0152	0.0261	0.0322
H21	0.465	4.262	-1.343	0.0162	0.0040	0.0139
H22	3.287	3.794	0.743	-0.0083	-0.0058	-0.0185
H23	4.366	0.801	-1.763	-0.0425	0.0195	-0.0470
H24	0.487	-2.397	3.358	-0.0105	-0.0020	0.0067
H25	1.926	-2.746	0.302	-0.0034	0.0215	0.0337
H26	4.111	1.030	4.068	-0.0043	0.0331	0.0199
H27	4.695	-2.155	4.518	-0.0069	0.0005	0.0071
H28	7.623	0.335	2.037	-0.0010	-0.0082	-0.0086
H29	6.601	-2.311	0.670	0.0039	-0.0006	0.0014

C[S@](=O)/C=C/OCO

Energy above the relaxed shape: 0.0612 hartree

atom	x (bohr)	y (bohr)	z (bohr)	Fx (hartree/bohr)	Fy (hartree/bohr)	Fz (hartree/bohr)
C1	-0.452	5.267	-0.565	0.0368	-0.0119	-0.0877
S2	2.253	3.445	0.491	0.0065	-0.0237	-0.0334
O3	4.070	3.413	-1.727	-0.0174	0.0017	0.0238
C4	0.721	0.347	0.517	-0.0424	0.0094	0.0565
C5	1.565	-1.620	-0.838	0.0588	0.0731	-0.0430
O6	0.750	-3.920	-0.862	-0.0242	-0.0441	0.0069
C7	-1.668	-4.398	0.545	0.0141	0.0111	-0.0935
O8	-1.399	-4.249	2.974	0.0339	-0.0415	0.0627
H9	-0.970	4.431	-2.703	0.0068	0.0208	0.0635
H10	0.299	7.194	-0.884	-0.0047	-0.0096	0.0044
H11	-1.817	5.256	0.830	-0.0350	-0.0033	0.0224
H12	-0.886	0.103	2.190	0.0474	0.0095	-0.0469
H13	3.210	-1.070	-2.397	-0.0423	-0.0207	0.0442
H14	-2.196	-6.157	-0.459	-0.0029	0.0031	0.0198
H15	-2.816	-2.838	0.023	-0.0190	0.0088	-0.0121
H16	-0.128	-5.574	3.326	-0.0162	0.0172	0.0124